## Geometry, computed (isolated molecules, Å, at the energy minimum)

### CSNC(=O)N[N+](=O)[O-], C2H5N3O3S

14
CSNC(=O)N[N+](=O)[O-] C2H5N3O3S
S 0.2474 -1.1708 1.8128
H 0.0832 -3.4729 1.4394
N -0.1151 0.0723 0.7259
C 0.7318 0.3959 -0.2787
N -0.5491 2.5007 -0.8450
H 0.5182 -2.6340 -0.0635
O 1.7490 -0.1768 -0.5789
H -1.1774 -2.6228 0.5219
O -0.4176 3.4978 -1.5240
H -0.9551 0.6191 0.8341
O -1.4126 2.3066 -0.0040
H 1.0710 1.8019 -1.7449
C -0.1295 -2.6110 0.8085
N 0.3558 1.4940 -1.1037

Rotational constants (GHz): 3.342, 0.729, 0.642

### CSNC(=O)Nc1ccc(C(F)(F)F)cc1, C9H9F3N2OS

25
CSNC(=O)Nc1ccc(C(F)(F)F)cc1 C9H9F3N2OS
C 0.4722 -1.3652 0.6698
S -0.9558 3.7663 1.4687
H 0.0975 2.8200 3.3306
O 0.6815 0.5589 2.7978
C -0.0473 -2.6623 -1.3020
H -0.9605 1.6328 0.3401
H -1.2581 -1.6818 -2.7810
H 1.1280 -3.3717 0.3412
C -0.8734 -0.4181 -1.0988
C 0.5691 -2.5411 -0.0640
H 0.9442 -1.2744 1.6325
F -0.9864 -4.1738 -2.8382
C 0.1044 -3.9151 -2.1054
F 1.1323 -3.8358 -2.9667
N -0.2710 2.5754 2.4259
H -1.4407 0.4120 -1.4998
C 0.0549 1.2756 2.0458
C -0.2534 -0.2932 0.1486
C -0.7711 -1.5934 -1.8209
N -0.3999 0.9341 0.8035
C 0.4746 4.4246 0.5908
H 0.9603 3.6452 0.0088
H 1.1772 4.8728 1.2878
H 0.0911 5.1923 -0.0802
F 0.3304 -4.9841 -1.3349

Rotational constants (GHz): 1.359, 0.169, 0.158

### CSNC(=O)Nc1ccc([N+](=O)[O-])cc1, C8H9N3O3S

24
CSNC(=O)Nc1ccc([N+](=O)[O-])cc1 C8H9N3O3S
C -0.5292 0.0593 0.0329
N 1.6399 -2.6441 1.2063
C 3.9517 -1.2307 1.2563
O 0.1157 -2.7571 -0.4593
H -1.2223 -1.3455 -1.4345
H -0.0455 1.6687 1.3768
N 0.4014 -0.7693 0.6610
C -1.5426 2.2545 -0.0293
S 2.6199 -1.8444 2.3042
H 1.8327 -3.6066 0.9805
N -3.2578 2.7730 -1.7082
H -1.6485 3.2591 0.3475
C -2.2070 0.5536 -1.6181
H -2.8233 0.2650 -2.4548
C -1.3135 -0.3442 -1.0516
O -3.9373 2.3734 -2.6427
O -3.3129 3.9028 -1.2415
H 4.6125 -0.6637 1.9110
C -2.3119 1.8354 -1.1047
H 4.5028 -2.0574 0.8167
C 0.6609 -2.0861 0.3908
H 0.9043 -0.3802 1.4444
H 3.5627 -0.5762 0.4803
C -0.6527 1.3605 0.5357

Rotational constants (GHz): 1.585, 0.206, 0.188

### CSNC(=O)Nc1ccccc1, C8H10N2OS

22
CSNC(=O)Nc1ccccc1 C8H10N2OS
C -0.4532 1.9244 0.5576
C -2.5567 2.5722 -0.4590
H -3.3914 3.2546 -0.5235
C -0.3949 0.8114 -0.2812
H 0.5910 -0.8868 -0.9151
C -2.4908 1.4605 -1.2926
H 1.9020 -3.7855 1.4597
O 2.0685 0.7446 1.3302
N 2.6275 -1.1881 0.2988
H -3.2748 1.2703 -2.0115
H 1.0675 -4.4721 0.0508
H -1.3669 -0.2752 -1.8597
C 1.3200 -3.5499 0.5728
H 0.4066 -3.0262 0.8450
H 0.3372 2.1005 1.2672
N 0.6467 -0.1297 -0.2515
C 1.7704 -0.1071 0.5178
C -1.5357 2.7927 0.4564
C -1.4176 0.5870 -1.2064
H -1.5733 3.6543 1.1082
H 3.4203 -1.1806 0.9200
S 2.2978 -2.5711 -0.5837

Rotational constants (GHz): 1.844, 0.416, 0.360

### C[Si](C)(C)NC(=O)NCCO, C6H16N2O2Si

27
C[Si](C)(C)NC(=O)NCCO C6H16N2O2Si
H 2.6032 3.8300 -1.6290
H -1.6162 -0.1148 -1.0980
H 0.2881 -0.1928 2.5231
H -0.5506 1.4909 -2.1946
N -0.8477 -0.2903 -0.4727
C 1.9212 3.1540 -1.1101
H -3.4706 -1.2127 0.8284
H 1.2758 2.5141 -3.0490
H 0.0714 -3.5878 1.4164
C -0.7213 -0.5987 2.4744
C 0.1855 -2.8565 0.6143
O 1.3043 0.2116 0.0062
C -2.7632 -2.0327 0.6965
H -1.4277 0.2195 2.6183
H -2.9801 -2.7787 1.4623
H 0.0114 -3.3671 -0.3334
N 0.2970 1.3362 -1.6831
C 0.3058 0.4123 -0.6868
C 1.4934 2.0639 -2.0812
H 2.2532 1.7816 0.2109
H 2.3160 1.3597 -2.2113
H -0.8487 -1.3022 3.2992
H 1.2119 -2.4921 0.6248
H 1.0356 3.7315 -0.8189
Si -0.9995 -1.4474 0.8476
H -2.9525 -2.4959 -0.2731
O 2.6040 2.6647 0.0190

Rotational constants (GHz): 1.902, 0.454, 0.426

### C[Si](C)(C)NC(=O)NCCl, C5H13ClN2OSi

23
C[Si](C)(C)NC(=O)NCCl C5H13ClN2OSi
N 1.4150 -2.2688 -0.1853
H -3.2477 -0.0538 0.5023
H 3.1249 -1.8935 -1.2367
H -0.2853 1.3770 -2.1779
C -2.6206 0.6885 0.9982
H -1.8897 0.6356 -2.1615
N -0.2529 -0.6929 0.2355
H 0.9711 -2.8428 0.5108
H 1.0590 2.1909 0.5153
Si -0.9902 0.9059 0.1223
Cl 3.8542 -2.2734 0.9729
O 1.6305 -0.1085 -0.8806
C 0.9744 -0.9556 -0.3020
H -1.7039 2.3422 -1.7499
H -0.7411 -1.4611 0.6646
H -2.4803 0.3808 2.0354
H -0.3693 3.1461 0.9347
C 2.7726 -2.5543 -0.4555
H -3.1726 1.6293 1.0077
C -1.2435 1.3570 -1.6602
H 2.9049 -3.5971 -0.7150
H 0.2128 1.8964 2.0381
C 0.0777 2.1520 0.9867

Rotational constants (GHz): 2.024, 0.409, 0.405